Computed bond lengths and angles (gas phase, atoms numbered as in the SMILES, hydrogens last)

COCC[C@@H]1[C@H](C(C)=O)Cc2[nH]c(Cl)nc2CC[C@H]1C

{"bond": "C1-O2", "length_angstrom": 1.408}
{"bond": "O2-C3", "length_angstrom": 1.418}
{"bond": "C3-C4", "length_angstrom": 1.516}
{"bond": "C4-C5", "length_angstrom": 1.534}
{"bond": "C5-C6", "length_angstrom": 1.538}
{"bond": "C6-C7", "length_angstrom": 1.519}
{"bond": "C7-C8", "length_angstrom": 1.506}
{"bond": "C7=O9", "length_angstrom": 1.213}
{"bond": "C6-C10", "length_angstrom": 1.549}
{"bond": "C10-C11", "length_angstrom": 1.484}
{"bond": "C11:N12", "length_angstrom": 1.383}
{"bond": "N12:C13", "length_angstrom": 1.356}
{"bond": "C13-Cl14", "length_angstrom": 1.705}
{"bond": "C13:N15", "length_angstrom": 1.300}
{"bond": "N15:C16", "length_angstrom": 1.387}
{"bond": "C16-C17", "length_angstrom": 1.492}
{"bond": "C17-C18", "length_angstrom": 1.534}
{"bond": "C18-C19", "length_angstrom": 1.537}
{"bond": "C19-C20", "length_angstrom": 1.528}
{"bond": "C19-C5", "length_angstrom": 1.564}
{"bond": "C16:C11", "length_angstrom": 1.368}

{"angle": "C1-O2-C3", "value_degrees": 111.3}
{"angle": "O2-C3-C4", "value_degrees": 110.3}
{"angle": "C3-C4-C5", "value_degrees": 115.0}
{"angle": "C4-C5-C6", "value_degrees": 111.6}
{"angle": "C4-C5-C19", "value_degrees": 113.9}
{"angle": "C6-C5-C19", "value_degrees": 113.9}
{"angle": "C5-C6-C7", "value_degrees": 113.9}
{"angle": "C5-C6-C10", "value_degrees": 112.9}
{"angle": "C7-C6-C10", "value_degrees": 108.3}
{"angle": "C6-C7-C8", "value_degrees": 116.4}
{"angle": "C6-C7-O9", "value_degrees": 122.0}
{"angle": "C8-C7-O9", "value_degrees": 121.6}
{"angle": "C6-C10-C11", "value_degrees": 111.3}
{"angle": "C10-C11-N12", "value_degrees": 123.9}

CC(C)C/C=N/CC1CC1

{"bond": "C1-C2", "length_angstrom": 1.523}
{"bond": "C2-C3", "length_angstrom": 1.524}
{"bond": "C2-C4", "length_angstrom": 1.534}
{"bond": "C4-C5", "length_angstrom": 1.493}
{"bond": "C5=N6", "length_angstrom": 1.268}
{"bond": "N6-C7", "length_angstrom": 1.453}
{"bond": "C7-C8", "length_angstrom": 1.505}
{"bond": "C8-C9", "length_angstrom": 1.500}
{"bond": "C9-C10", "length_angstrom": 1.506}
{"bond": "C10-C8", "length_angstrom": 1.499}

{"angle": "C1-C2-C3", "value_degrees": 110.7}
{"angle": "C1-C2-C4", "value_degrees": 110.4}
{"angle": "C3-C2-C4", "value_degrees": 111.0}
{"angle": "C2-C4-C5", "value_degrees": 111.7}
{"angle": "C4-C5-N6", "value_degrees": 122.6}
{"angle": "C5-N6-C7", "value_degrees": 116.9}
{"angle": "N6-C7-C8", "value_degrees": 109.8}
{"angle": "C7-C8-C9", "value_degrees": 118.9}
{"angle": "C7-C8-C10", "value_degrees": 118.3}
{"angle": "C9-C8-C10", "value_degrees": 60.3}
{"angle": "C8-C9-C10", "value_degrees": 59.8}
{"angle": "C9-C10-C8", "value_degrees": 59.9}

CC(C)C/C=N\CC1CC1

{"bond": "C1-C2", "length_angstrom": 1.524}
{"bond": "C2-C3", "length_angstrom": 1.523}
{"bond": "C2-C4", "length_angstrom": 1.534}
{"bond": "C4-C5", "length_angstrom": 1.502}
{"bond": "C5=N6", "length_angstrom": 1.271}
{"bond": "N6-C7", "length_angstrom": 1.458}
{"bond": "C7-C8", "length_angstrom": 1.509}
{"bond": "C8-C9", "length_angstrom": 1.499}
{"bond": "C9-C10", "length_angstrom": 1.506}
{"bond": "C10-C8", "length_angstrom": 1.499}

{"angle": "C1-C2-C3", "value_degrees": 110.8}
{"angle": "C1-C2-C4", "value_degrees": 110.9}
{"angle": "C3-C2-C4", "value_degrees": 110.3}
{"angle": "C2-C4-C5", "value_degrees": 111.6}
{"angle": "C4-C5-N6", "value_degrees": 129.4}
{"angle": "C5-N6-C7", "value_degrees": 119.1}
{"angle": "N6-C7-C8", "value_degrees": 110.9}
{"angle": "C7-C8-C9", "value_degrees": 120.3}
{"angle": "C7-C8-C10", "value_degrees": 120.4}
{"angle": "C9-C8-C10", "value_degrees": 60.3}
{"angle": "C8-C9-C10", "value_degrees": 59.9}
{"angle": "C9-C10-C8", "value_degrees": 59.8}

COC(=O)c1ccc2ccc(CO)nc2c1

{"bond": "C1-O2", "length_angstrom": 1.432}
{"bond": "O2-C3", "length_angstrom": 1.340}
{"bond": "C3=O4", "length_angstrom": 1.207}
{"bond": "C3-C5", "length_angstrom": 1.488}
{"bond": "C5:C6", "length_angstrom": 1.414}
{"bond": "C6:C7", "length_angstrom": 1.369}
{"bond": "C7:C8", "length_angstrom": 1.415}
{"bond": "C8:C9", "length_angstrom": 1.418}
{"bond": "C9:C10", "length_angstrom": 1.364}
{"bond": "C10:C11", "length_angstrom": 1.420}
{"bond": "C11-C12", "length_angstrom": 1.508}
{"bond": "C12-O13", "length_angstrom": 1.400}
{"bond": "C11:N14", "length_angstrom": 1.308}
{"bond": "N14:C15", "length_angstrom": 1.367}
{"bond": "C15:C16", "length_angstrom": 1.411}
{"bond": "C16:C5", "length_angstrom": 1.376}
{"bond": "C15:C8", "length_angstrom": 1.413}

{"angle": "C1-O2-C3", "value_degrees": 114.3}
{"angle": "O2-C3-O4", "value_degrees": 123.5}
{"angle": "O2-C3-C5", "value_degrees": 112.6}
{"angle": "O4-C3-C5", "value_degrees": 123.9}
{"angle": "C3-C5-C6", "value_degrees": 117.5}
{"angle": "C3-C5-C16", "value_degrees": 121.8}
{"angle": "C6-C5-C16", "value_degrees": 120.7}
{"angle": "C5-C6-C7", "value_degrees": 120.1}
{"angle": "C6-C7-C8", "value_degrees": 120.4}
{"angle": "C7-C8-C9", "value_degrees": 123.0}
{"angle": "C7-C8-C15", "value_degrees": 119.4}
{"angle": "C9-C8-C15", "value_degrees": 117.6}
{"angle": "C8-C9-C10", "value_degrees": 119.3}
{"angle": "C9-C10-C11", "value_degrees": 119.0}